Isomers, computed (gas phase, 298.15 K)

C7H10F3NS (±0.01 eV):

isomer,enthalpy above the lowest of these (eV)
C=C[C@H](CN)S/C=C/C(F)(F)F,0.000
C=C[C@H](CN)S/C=C\C(F)(F)F,0.077

C8H13NO3 (±0.01 eV):

isomer,enthalpy above the lowest of these (eV)
CN(C)C[C@]1(C(=O)O)C[C@@H]1C=O,0.000
CN(C)C[C@]1(C(=O)O)C[C@H]1C=O,0.019

C14H26O2S (±0.012 eV):

isomer,enthalpy above the lowest of these (eV)
C[C@]1(CO)CC[C@H](SC2CCCC2)[C@H]1CCO,0.000
C[C@]1(CO)CC[C@@H](SC2CCCC2)[C@@H]1CCO,0.006
C[C@]1(CO)CC[C@@H](SC2CCCC2)[C@H]1CCO,0.118
C[C@]1(CO)CC[C@H](SC2CCCC2)[C@@H]1CCO,0.127

C12H11N (±0.02 eV):

isomer,enthalpy above the lowest of these (eV)
Cc1ccc(/C=C/C=C\C#N)cc1,0.000
N#CC/C=C/C=C/c1ccccc1,0.189
N#C/C=C\C=C\Cc1ccccc1,0.235
C=CC/C=C/c1ccc(C#N)cc1,0.377
C#C/C=C/C=N/c1ccc(C)cc1,1.635
C#CC/C=C/C=N/c1ccccc1,1.840

C9H15NO (±0.02 eV):

isomer,enthalpy above the lowest of these (eV)
CC(=O)C[C@H](C#N)CC(C)C,0.000
CC(=O)[C@H](C#N)CC(C)(C)C,0.049
CC(C)(C)C[C@H](C#N)CC=O,0.266
CC(C)[C@H](CC=O)CCC#N,0.345
CC(=O)NC/C=C/CC1CC1,0.976
CN(C)CCCc1ccco1,1.090
C=CCC/C(CC(C)=O)=N\C,1.140
CC(C)(C)[C@H](C#N)C[C@@H]1CO1,1.162
C#CCCCCCNC(C)=O,1.188
CC#C[C@H](CC=O)CN(C)C,2.367
CC#CC[C@H](CC=O)N(C)C,2.399
C/N=C(/C[C@H]1CO1)C1CCC1,2.598

C12H13NO (±0.03 eV):

isomer,enthalpy above the lowest of these (eV)
CCCC(=O)Cc1ccc(C#N)cc1,0.000
N#C[C@H]1CC[C@H](Oc2ccccc2)C1,0.334

C12H13FO3S (±0.03 eV):

isomer,enthalpy above the lowest of these (eV)
C=C[C@H](OC(=O)Cc1ccc(F)cc1)[S@@](C)=O,0.000
C=C(CO/C=C/S(C)(=O)=O)c1ccc(F)cc1,0.645
C=C(CO/C=C\c1ccc(F)cc1)S(C)(=O)=O,0.672
C=C[C@H](O/C=C\c1ccc(F)cc1)S(C)(=O)=O,0.693
C=C[C@H](O/C=C/S(C)(=O)=O)c1ccc(F)cc1,0.700

C11H9F3O2 (±0.011 eV):

isomer,enthalpy above the lowest of these (eV)
O=C[C@H](/C=C\Oc1ccccc1)C(F)(F)F,0.000
O=C[C@H](/C=C/Oc1ccccc1)C(F)(F)F,0.053